# Acidities (calculated, isolated molecules, 298.15 K, machine-learned potential, ±0.5 kcal/mol)

## C=Cc1ccc(C(=O)O)cc1

| ion formed | atom | deprotonation enthalpy (kcal/mol) |
| --- | --- | --- |
| C=Cc1ccc(C(=O)[O-])cc1 | O | 338.8 |

## C=Cc1ccc(C(C)=O)cc1

| ion formed | atom | deprotonation enthalpy (kcal/mol) |
| --- | --- | --- |
| C=Cc1ccc(C([CH2-])=O)cc1 | C | 361.0 |